Conformers of CS(=O)(=O)[C@H]1CNC[C@H]2CCC[C@H](CCO)[C@@H]21, computed (isolated molecules, atoms numbered as in the SMILES, hydrogens last, ±0.4 kJ/mol)

| conformer | shape | relative energy (kJ/mol) |
| --- | --- | --- |
| 1 | C1-S2-C5-C6 63°; C12-C13-C14-C15 116°; C13-C14-C15-O16 71°; C14-C15-O16-H39 -74°; S2 on C5 equatorial; C10 on C9 equatorial; C13 on C17 equatorial; C8 on C9 equatorial; C14 on C13 axial; C5 on C17 equatorial; hydrogen bond O16-H···O4 1.89 Å | 0.0 |
| 2 | C1-S2-C5-C6 -79°; C12-C13-C14-C15 145°; C13-C14-C15-O16 -58°; C14-C15-O16-H39 93°; S2 on C5 equatorial; C10 on C9 equatorial; C13 on C17 equatorial; C8 on C9 equatorial; C14 on C13 axial; C5 on C17 equatorial; hydrogen bond O16-H···O3 1.98 Å | 5.0 |
| 3 | C1-S2-C5-C6 147°; C12-C13-C14-C15 63°; C13-C14-C15-O16 57°; C14-C15-O16-H39 -80°; S2 on C5 equatorial; C10 on C9 equatorial; C13 on C17 equatorial; C8 on C9 equatorial; C14 on C13 axial; C5 on C17 equatorial | 6.9 |
| 4 | C1-S2-C5-C6 46°; C12-C13-C14-C15 80°; C13-C14-C15-O16 -176°; C14-C15-O16-H39 -174°; S2 on C5 equatorial; C10 on C9 equatorial; C13 on C17 equatorial; C8 on C9 equatorial; C14 on C13 axial; C5 on C17 equatorial | 8.9 |
| 5 | C1-S2-C5-C6 61°; C12-C13-C14-C15 157°; C13-C14-C15-O16 88°; C14-C15-O16-H39 66°; S2 on C5 equatorial; C10 on C9 equatorial; C13 on C17 equatorial; C8 on C9 equatorial; C14 on C13 axial; C5 on C17 equatorial | 17.8 |